Calculated conformers (isolated molecules, atoms numbered as in the SMILES, hydrogens last, machine-learned potential, ±0.1 kcal/mol)

CN(CO)[C@@]12CCC[C@@H]1[C@@](Cl)(C(=O)Oc1ccccc1)CCC2

conformer: shape | energy above the lowest (kcal/mol)
- 1: C1-N2-C3-O4 75°; N2-C3-O4-H29 -69°; C1-N2-C5-C6 -48°; C9-C10-C12-O13 -46°; C10-C12-O14-C15 -179°; N2 on C5 axial; C6 on C5 equatorial; C8 on C9 axial; Cl11 on C10 equatorial; C12 on C10 axial | 0.00
- 2: C1-N2-C3-O4 74°; N2-C3-O4-H29 -74°; C1-N2-C5-C6 -44°; C9-C10-C12-O13 133°; C10-C12-O14-C15 -170°; N2 on C5 axial; C6 on C5 equatorial; C8 on C9 axial; Cl11 on C10 equatorial; C12 on C10 axial | 0.34
- 3: C1-N2-C3-O4 -135°; N2-C3-O4-H29 55°; C1-N2-C5-C6 -52°; C9-C10-C12-O13 -47°; C10-C12-O14-C15 -170°; N2 on C5 axial; C6 on C5 equatorial; C8 on C9 axial; Cl11 on C10 equatorial; C12 on C10 axial | 2.49
- 4: C1-N2-C3-O4 -61°; N2-C3-O4-H29 80°; C1-N2-C5-C6 -48°; C9-C10-C12-O13 -43°; C10-C12-O14-C15 -178°; N2 on C5 axial; C6 on C5 equatorial; C8 on C9 axial; Cl11 on C10 equatorial; C12 on C10 axial | 2.93
- 5: C1-N2-C3-O4 75°; N2-C3-O4-H29 46°; C1-N2-C5-C6 -157°; C9-C10-C12-O13 -3°; C10-C12-O14-C15 179°; N2 on C5 equatorial; C6 on C5 axial; C8 on C9 equatorial; Cl11 on C10 axial; C12 on C10 equatorial | 4.57

CN(CO)[C@@H]1C[C@@H](NN)CC[C@H]2SCC[C@@H]12

- 1: C1-N2-C3-O4 58°; N2-C3-O4-H22 76°; C1-N2-C5-C6 -74°; C6-C7-N8-N9 -71°; C7-N8-N9-H28 -30° | 0.00
- 2: C1-N2-C3-O4 -74°; N2-C3-O4-H22 -50°; C1-N2-C5-C6 72°; C6-C7-N8-N9 -64°; C7-N8-N9-H28 -33° | 0.15
- 3: C1-N2-C3-O4 -77°; N2-C3-O4-H22 -44°; C1-N2-C5-C6 73°; C6-C7-N8-N9 -64°; C7-N8-N9-H28 158° | 1.33
- 4: C1-N2-C3-O4 -59°; N2-C3-O4-H22 -68°; C1-N2-C5-C6 60°; C6-C7-N8-N9 -75°; C7-N8-N9-H28 153° | 2.78
- 5: C1-N2-C3-O4 62°; N2-C3-O4-H22 81°; C1-N2-C5-C6 174°; C6-C7-N8-N9 72°; C7-N8-N9-H28 86° | 3.44

CN(CO)[C@@H]1C[C@H](NN)CC[C@@H]2SCC[C@@H]21

- 1: C1-N2-C3-O4 -80°; N2-C3-O4-H22 -42°; C1-N2-C5-C6 -88°; C6-C7-N8-N9 161°; C7-N8-N9-H28 -29° | 0.00
- 2: C1-N2-C3-O4 64°; N2-C3-O4-H22 -163°; C1-N2-C5-C6 -151°; C6-C7-N8-N9 70°; C7-N8-N9-H28 29° | 0.33
- 3: C1-N2-C3-O4 68°; N2-C3-O4-H22 -76°; C1-N2-C5-C6 -154°; C6-C7-N8-N9 -66°; C7-N8-N9-H28 32° | 1.32
- 4: C1-N2-C3-O4 -65°; N2-C3-O4-H22 -73°; C1-N2-C5-C6 32°; C6-C7-N8-N9 -72°; C7-N8-N9-H28 155° | 1.89
- 5: C1-N2-C3-O4 79°; N2-C3-O4-H22 45°; C1-N2-C5-C6 -170°; C6-C7-N8-N9 72°; C7-N8-N9-H28 85° | 2.05

CN(CO)[C@@H]1C[C@H](NN)CC[C@@H]2SCC[C@H]21

- 1: C1-N2-C3-O4 -63°; N2-C3-O4-H22 -73°; C1-N2-C5-C6 50°; C6-C7-N8-N9 70°; C7-N8-N9-H28 87° | 0.00
- 2: C1-N2-C3-O4 71°; N2-C3-O4-H22 50°; C1-N2-C5-C6 57°; C6-C7-N8-N9 159°; C7-N8-N9-H28 -29° | 2.78
- 3: C1-N2-C3-O4 69°; N2-C3-O4-H22 -74°; C1-N2-C5-C6 -67°; C6-C7-N8-N9 168°; C7-N8-N9-H28 86° | 2.90
- 4: C1-N2-C3-O4 -72°; N2-C3-O4-H22 -46°; C1-N2-C5-C6 -73°; C6-C7-N8-N9 63°; C7-N8-N9-H28 -154° | 3.85
- 5: C1-N2-C3-O4 159°; N2-C3-O4-H22 -51°; C1-N2-C5-C6 56°; C6-C7-N8-N9 -58°; C7-N8-N9-H28 -153° | 4.43

CN(CO)[C@@H]1CC[C@@H]2CSCS[C@@]21F

- 1: C1-N2-C3-O4 -68°; N2-C3-O4-H20 -87°; C1-N2-C5-C6 -60°; C7 on C8 axial; F14 on C13 axial; C5 on C13 equatorial | 0.00
- 2: C1-N2-C3-O4 69°; N2-C3-O4-H20 -74°; C1-N2-C5-C6 -178°; C7 on C8 axial; F14 on C13 axial; C5 on C13 equatorial | 0.79
- 3: C1-N2-C3-O4 -64°; N2-C3-O4-H20 78°; C1-N2-C5-C6 -54°; C7 on C8 axial; F14 on C13 axial; C5 on C13 equatorial | 1.92
- 4: C1-N2-C3-O4 61°; N2-C3-O4-H20 68°; C1-N2-C5-C6 54°; C7 on C8 axial; F14 on C13 axial; C5 on C13 equatorial | 2.49
- 5: C1-N2-C3-O4 -151°; N2-C3-O4-H20 50°; C1-N2-C5-C6 -179°; C7 on C8 axial; F14 on C13 axial; C5 on C13 equatorial | 3.04

CN(CO)[C@@H]1CC[C@@H]2CSCS[C@]21F

- 1: C1-N2-C3-O4 57°; N2-C3-O4-H20 69°; C1-N2-C5-C6 58°; C7 on C8 equatorial; F14 on C13 axial; C5 on C13 equatorial | 0.00
- 2: C1-N2-C3-O4 69°; N2-C3-O4-H20 87°; C1-N2-C5-C6 -55°; C7 on C8 equatorial; F14 on C13 axial; C5 on C13 equatorial | 0.43
- 3: C1-N2-C3-O4 70°; N2-C3-O4-H20 -73°; C1-N2-C5-C6 -173°; C7 on C8 equatorial; F14 on C13 axial; C5 on C13 equatorial | 2.15
- 4: C1-N2-C3-O4 66°; N2-C3-O4-H20 -177°; C1-N2-C5-C6 173°; C7 on C8 equatorial; F14 on C13 axial; C5 on C13 equatorial | 3.29